Isomers of C9H8OS2, calculated (isolated molecules, 298.15 K, machine-learned potential, ±0.02 eV)

isomer: relative enthalpy (eV)
CSc1ccc2cc(S)oc2c1: 0.007
C=C/C=C(\S)C(=O)c1cccs1: 0.770
C#CCOC(=S)Cc1cccs1: 2.210
COc1ccc(-c2cccs2)s1: 0.544
CSc1cc2ccc(S)cc2o1: 0.000
C#CCC(=S)OCc1cccs1: 2.175
CSc1ccc(-c2ccco2)s1: 0.467